**Effects of one substituent, computed (gas phase, 298.15 K, machine-learned potential, ±2 kJ/mol)**

Bond dissociation enthalpy:

{"substituent": "benzyl", "molecule": "CC(=O)c1ccc(Cc2ccccc2)s1", "product": "CC(=O)c1[c]cc(Cc2ccccc2)s1 + [H]", "bond_dissociation_enthalpy_kj_per_mol": 480.3}
{"substituent": "ethyl", "molecule": "CCc1ccc(C(C)=O)s1", "product": "CCc1c[c]c(C(C)=O)s1 + [H]", "bond_dissociation_enthalpy_kj_per_mol": 481.0}
{"substituent": "methyl", "molecule": "CC(=O)c1ccc(C)s1", "product": "CC(=O)c1[c]cc(C)s1 + [H]", "bond_dissociation_enthalpy_kj_per_mol": 481.1}
{"substituent": "phenyl", "molecule": "CC(=O)c1ccc(-c2ccccc2)s1", "product": "CC(=O)c1[c]cc(-c2ccccc2)s1 + [H]", "bond_dissociation_enthalpy_kj_per_mol": 481.5}
{"substituent": "hydroxymethyl", "molecule": "CC(=O)c1ccc(CO)s1", "product": "CC(=O)c1[c]cc(CO)s1 + [H]", "bond_dissociation_enthalpy_kj_per_mol": 481.6}
{"substituent": "vinyl", "molecule": "C=Cc1ccc(C(C)=O)s1", "product": "C=Cc1c[c]c(C(C)=O)s1 + [H]", "bond_dissociation_enthalpy_kj_per_mol": 482.1}
{"substituent": "ethynyl", "molecule": "C#Cc1ccc(C(C)=O)s1", "product": "C#Cc1c[c]c(C(C)=O)s1 + [H]", "bond_dissociation_enthalpy_kj_per_mol": 482.9}
{"substituent": "cyano", "molecule": "CC(=O)c1ccc(C#N)s1", "product": "CC(=O)c1[c]cc(C#N)s1 + [H]", "bond_dissociation_enthalpy_kj_per_mol": 485.4}

Deprotonation enthalpy:

{"substituent": "methylsulfonyl", "molecule": "CS(=O)(=O)CC(=O)NCF", "product": "CS(=O)(=O)CC(=O)[N-]CF", "deprotonation_enthalpy_kj_per_mol": 1421.5}
{"substituent": "hydroxy", "molecule": "O=C(CO)NCF", "product": "O=C(CO)[N-]CF", "deprotonation_enthalpy_kj_per_mol": 1439.6}
{"substituent": "nitrosooxy", "molecule": "O=NOCC(=O)NCF", "product": "O=NOCC(=O)[N-]CF", "deprotonation_enthalpy_kj_per_mol": 1441.0}
{"substituent": "mercapto", "molecule": "O=C(CS)NCF", "product": "O=C(CS)[N-]CF", "deprotonation_enthalpy_kj_per_mol": 1444.7}
{"substituent": "isopropyl", "molecule": "CC(C)CC(=O)NCF", "product": "CC(C)CC(=O)[N-]CF", "deprotonation_enthalpy_kj_per_mol": 1467.4}
{"substituent": "amino", "molecule": "NCC(=O)NCF", "product": "NCC(=O)[N-]CF", "deprotonation_enthalpy_kj_per_mol": 1469.0}
{"substituent": "tert-butyl", "molecule": "CC(C)(C)CC(=O)NCF", "product": "CC(C)(C)CC(=O)[N-]CF", "deprotonation_enthalpy_kj_per_mol": 1469.8}
{"substituent": "H", "molecule": "CC(=O)NCF", "product": "CC(=O)[N-]CF", "deprotonation_enthalpy_kj_per_mol": 1478.9}